Conformers (computed, isolated molecules, atoms numbered as in the SMILES, hydrogens last, ±0.1 kcal/mol)

**CN[C@](O)([C@@H]1CC[C@H]1C#N)n1ccnn1**

conformer: shape | ΔE (kcal/mol)
- 1: C1-N2-C3-O4 -43°; N2-C3-O4-H20 138°; N2-C3-C5-C6 -178°; N2-C3-N11-C12 40°; hydrogen bond O4-H···N15 1.99 Å | 0.00
- 2: C1-N2-C3-O4 -44°; N2-C3-O4-H20 134°; N2-C3-C5-C6 179°; N2-C3-N11-C12 43°; hydrogen bond O4-H···N15 1.97 Å | 2.05
- 3: C1-N2-C3-O4 -49°; N2-C3-O4-H20 145°; N2-C3-C5-C6 60°; N2-C3-N11-C12 39°; hydrogen bond O4-H···N15 2.03 Å | 2.58
- 4: C1-N2-C3-O4 -173°; N2-C3-O4-H20 29°; N2-C3-C5-C6 169°; N2-C3-N11-C12 -68° | 2.79
- 5: C1-N2-C3-O4 -173°; N2-C3-O4-H20 85°; N2-C3-C5-C6 167°; N2-C3-N11-C12 98°; hydrogen bond O4-H···N15 2.13 Å | 3.42

**CN[C@](O)(/C=N/O)C[C@H]1C[C@H](O)[C@H](C(C)(C)C)C[C@H](C(=O)O)N1**

- 1: C1-N2-C3-O4 55°; N2-C3-O4-H28 -113°; N2-C3-C5-N6 123°; C5-N6-O7-H30 -180°; N2-C3-C8-C9 -79°; hydrogen bond O4-H···N6 2.04 Å; hydrogen bond O12-H···N23 1.96 Å; hydrogen bond N23-H···O21 2.14 Å | 0.00
- 2: C1-N2-C3-O4 54°; N2-C3-O4-H28 -113°; N2-C3-C5-N6 125°; C5-N6-O7-H30 -179°; N2-C3-C8-C9 -178°; hydrogen bond O4-H···N6 2.05 Å; hydrogen bond O12-H···N23 1.99 Å | 1.71
- 3: C1-N2-C3-O4 59°; N2-C3-O4-H28 -123°; N2-C3-C5-N6 130°; C5-N6-O7-H30 -180°; N2-C3-C8-C9 65°; hydrogen bond O4-H···N6 2.03 Å; hydrogen bond N23-H···O21 2.16 Å | 2.28
- 4: C1-N2-C3-O4 53°; N2-C3-O4-H28 -110°; N2-C3-C5-N6 121°; C5-N6-O7-H30 -180°; N2-C3-C8-C9 31°; hydrogen bond O4-H···N6 2.01 Å | 3.20
- 5: C1-N2-C3-O4 173°; N2-C3-O4-H28 -115°; N2-C3-C5-N6 112°; C5-N6-O7-H30 -179°; N2-C3-C8-C9 -69°; hydrogen bond O4-H···N6 2.00 Å; hydrogen bond O12-H···N23 1.99 Å | 5.91

**CN[C@](O)(/C=N/O)C[C@H]1C[C@H](O)[C@@H](C(C)(C)C)C[C@H](C(=O)O)N1**

- 1: C1-N2-C3-O4 55°; N2-C3-O4-H28 78°; N2-C3-C5-N6 142°; C5-N6-O7-H30 178°; N2-C3-C8-C9 -63°; hydrogen bond O4-H···N23 1.91 Å | 0.00
- 2: C1-N2-C3-O4 178°; N2-C3-O4-H28 79°; N2-C3-C5-N6 -101°; C5-N6-O7-H30 179°; N2-C3-C8-C9 -57°; hydrogen bond O4-H···N23 1.94 Å | 0.59
- 3: C1-N2-C3-O4 -176°; N2-C3-O4-H28 74°; N2-C3-C5-N6 5°; C5-N6-O7-H30 180°; N2-C3-C8-C9 -54°; hydrogen bond O4-H···N23 1.96 Å; hydrogen bond O12-H···O21 2.01 Å | 1.16
- 4: C1-N2-C3-O4 -54°; N2-C3-O4-H28 83°; N2-C3-C5-N6 6°; C5-N6-O7-H30 180°; N2-C3-C8-C9 44°; hydrogen bond O12-H···N23 2.01 Å; hydrogen bond N23-H···O21 2.15 Å | 3.08
- 5: C1-N2-C3-O4 -57°; N2-C3-O4-H28 138°; N2-C3-C5-N6 -92°; C5-N6-O7-H30 -175°; N2-C3-C8-C9 -167°; hydrogen bond O4-H···N23 1.83 Å; hydrogen bond O12-H···O7 2.18 Å | 3.49

**CN[C@](O)(/C=N/O)C[C@@H]1C[C@H](O)[C@H](C(C)(C)C)C[C@@H](C(=O)O)N1**

- 1: C1-N2-C3-O4 63°; N2-C3-O4-H28 -119°; N2-C3-C5-N6 133°; C5-N6-O7-H30 -153°; N2-C3-C8-C9 172°; hydrogen bond O4-H···N6 2.03 Å; hydrogen bond O7-H···O21 2.22 Å; hydrogen bond O12-H···N23 1.87 Å; hydrogen bond N23-H···O4 2.07 Å | 0.00
- 2: C1-N2-C3-O4 -57°; N2-C3-O4-H28 156°; N2-C3-C5-N6 -109°; C5-N6-O7-H30 -177°; N2-C3-C8-C9 180°; hydrogen bond O4-H···N23 1.87 Å | 0.38
- 3: C1-N2-C3-O4 68°; N2-C3-O4-H28 37°; N2-C3-C5-N6 -40°; C5-N6-O7-H30 -179°; N2-C3-C8-C9 179°; hydrogen bond O12-H···N23 1.87 Å; hydrogen bond N23-H···O4 2.06 Å | 1.29
- 4: C1-N2-C3-O4 51°; N2-C3-O4-H28 -73°; N2-C3-C5-N6 3°; C5-N6-O7-H30 179°; N2-C3-C8-C9 41°; hydrogen bond O22-H···N2 2.06 Å; hydrogen bond O22-H···N23 2.12 Å | 1.32
- 5: C1-N2-C3-O4 53°; N2-C3-O4-H28 171°; N2-C3-C5-N6 113°; C5-N6-O7-H30 172°; N2-C3-C8-C9 173°; hydrogen bond O4-H···N23 1.99 Å | 2.81